## Enthalpies of isomers, calculated (gas phase, 298.15 K)

### C6H10N2O4 (±0.9 kJ/mol)

isomer: ΔH relative to the lowest isomer listed (kJ/mol)
- CN(C)/C=N\OC(=O)CC(=O)O: 14.4
- CN(C)/C=N/OC(=O)CC(=O)O: 0.0

### C4H10BrNS (±1.4 kJ/mol)

- CSC[C@@H](N)CBr: 13.7
- CSCC[C@@H](N)Br: 0.0

### C8H11NS (±0.8 kJ/mol)

- C=C[C@@H](CC)S/C=C\C#N: 0.0
- C=C[C@@H](CC)S/C=C/C#N: 0.7

### C9H17NO4S3 (±1.1 kJ/mol)

- CSC1(O[C@@H](C)S(=O)(=O)[C@H](N)C(C)=O)CSC1: 5.4
- CSC1(O[C@@H](C)S(=O)(=O)[C@@H](N)C(C)=O)CSC1: 0.0

### C7H5N3 (±1.9 kJ/mol)

- C=Cc1ccnnc1C#N: 96.7
- c1ccc2nnncc2c1: 63.1
- c1cc2cnncc2cn1: 9.8
- c1ccc2nncnc2c1: 0.0
- c1cc2nnccc2cn1: 14.8

### C19H36N2O2 (±1.4 kJ/mol)

- CN(C)C[C@H]1[C@@H](C(=O)OC2CCCCCC2)CCC[C@@H]1N(C)C: 0.0
- CN(C)C[C@@H]1[C@@H](C(=O)OC2CCCCCC2)CCC[C@H]1N(C)C: 3.8
- CN(C)C[C@@H]1[C@@H](C(=O)OC2CCCCCC2)CCC[C@@H]1N(C)C: 5.2
- CN(C)C[C@@H]1[C@H](C(=O)OC2CCCCCC2)CCC[C@@H]1N(C)C: 12.1

### C12H11NO3 (±1.1 kJ/mol)

- C=C/C=C(\C(=O)c1ccc(C)cc1)[N+](=O)[O-]: 0.0
- C=C/C=C(/C(=O)c1ccc(C)cc1)[N+](=O)[O-]: 4.2

### C9H10ClNO (±0.9 kJ/mol)

- CC/C(=N/O)c1ccc(Cl)cc1: 7.9
- CC/C(=N\O)c1ccc(Cl)cc1: 0.0